Calculated geometry (gas phase, Å, at the energy minimum)

13
C2H7BO2S
O -1.829 -0.462 -0.349
O -0.559 -0.746 -2.307
H 0.552 1.945 2.210
C 0.687 -0.945 -0.112
H -1.419 -0.621 -2.714
H 1.573 -0.534 -0.597
S 0.580 -0.337 1.589
H -1.719 -0.449 0.609
B -0.632 -0.698 -0.950
H -0.237 1.731 0.637
H 0.854 -2.022 -0.028
H 1.540 1.706 0.758
C 0.610 1.432 1.253

Structure: CSCB(O)O

22
C9H12S
H 0.181 -0.817 -2.156
C 2.035 -0.295 -1.214
H -1.705 -1.756 0.924
H -2.085 0.346 -1.265
H 2.586 -0.309 2.126
H 0.221 -1.025 2.112
C 0.732 -0.827 1.179
C -2.320 -0.104 -0.300
C 0.038 -0.967 -0.021
C 0.708 -0.704 -1.217
H -1.620 -2.061 -0.807
C 2.062 -0.417 1.187
H 2.539 -0.093 -2.149
H -1.090 2.512 -0.689
H 0.062 1.706 0.408
S -2.249 1.194 0.958
H -0.877 3.106 0.963
C -1.423 -1.316 -0.032
C -0.896 2.215 0.340
H 3.747 0.177 -0.004
H -3.362 -0.422 -0.332
C 2.715 -0.144 -0.010

Structure: CSCCc1ccccc1

9
C2H5FS
H -1.432 -0.926 -0.018
H -1.112 -1.139 -1.747
H 1.961 0.352 1.257
C 0.951 0.433 0.863
H -1.242 0.496 -1.079
H 0.224 0.087 1.595
F 0.684 1.771 0.620
C -0.908 -0.518 -0.879
S 0.873 -0.556 -0.611

Structure: CSCF